# Isomers (computed, gas phase, 298.15 K)

## C11H15ClO2 (±0.6 kcal/mol)

isomer: ΔH relative to the lowest isomer listed (kcal/mol)
COc1ccc(C[C@@H](CO)CCl)cc1: 3.3
COc1ccccc1C(C)(C)[C@@H](O)Cl: 0.0

## C6H12N2O (±0.19 kcal/mol)

CN(C)C/C=N\CC=O: 2.7
CN(C)C/C=N/CC=O: 0.0

## C7H9FO2S (±0.2 kcal/mol)

C[S@@](=O)C[C@H](F)c1ccco1: 0.0
C[S@@](=O)C[C@@H](F)c1ccco1: 0.0

## C12H21NO2 (±0.2 kcal/mol)

CC(=O)C[C@@H](C)[C@@H]1CCC[C@@H](/C=N/O)C1: 1.0
CC(=O)C[C@@H](C)[C@@H]1CCC[C@H](/C=N\O)C1: 0.4
CC(=O)C[C@@H](C)[C@H]1CCC[C@@H](/C=N/O)C1: 0.1
CC(=O)C[C@@H](C)[C@@H]1CCC[C@H](/C=N/O)C1: 0.0

## C5H15N5 (±0.2 kcal/mol)

CN(C)[C@@H]1NC[C@H](NN)N1: 1.1
CN(C)[C@@H]1NC[C@@H](NN)N1: 0.0

## C14H21BN2O2S (±0.3 kcal/mol)

OB(O)[C@@H]1C[C@H](CSC2CCNCC2)c2cccnc21: 2.2
OB(O)[C@@H]1C[C@@H](CSC2CCNCC2)c2cccnc21: 0.0

## C7H15N5O3 (±0.2 kcal/mol)

CNN[C@@]1(OC)C[C@@H]1/C(=N/O)NC(N)=O: 2.8
CNN[C@@]1(OC)C[C@@H]1/C(=N\O)NC(N)=O: 1.7
CNN[C@@]1(OC)C[C@H]1/C(=N\O)NC(N)=O: 1.1
CNN[C@@]1(OC)C[C@H]1/C(=N/O)NC(N)=O: 0.0

## C10H9BrN4O2S (±0.8 kcal/mol)

C[C@@H](NC(=O)c1ncccn1)Oc1scnc1Br: 14.6
NC(=O)n1c(C=O)ccc1SCc1nc(Br)c[nH]1: 0.0